Conformers of CC[C@@]1(C)S[C@H](CCl)[C@@H]1S, calculated (isolated molecules, atoms numbered as in the SMILES, hydrogens last, ±0.1 kcal/mol)

conformer,shape,energy above the lowest (kcal/mol)
1,C1-C2-C3-C4 -60°; S5-C6-C7-Cl8 71°; C6-C9-S10-H23 -62°,0.00
2,C1-C2-C3-C4 -59°; S5-C6-C7-Cl8 173°; C6-C9-S10-H23 -55°,0.47
3,C1-C2-C3-C4 64°; S5-C6-C7-Cl8 171°; C6-C9-S10-H23 68°,0.54
4,C1-C2-C3-C4 179°; S5-C6-C7-Cl8 71°; C6-C9-S10-H23 -65°,0.78
5,C1-C2-C3-C4 -60°; S5-C6-C7-Cl8 178°; C6-C9-S10-H23 -58°,0.92